Enthalpies of homolysis of NCOC(=O)OCF (calculated, isolated molecules, 298.15 K, ±1.9 kJ/mol):

bond: radicals formed | enthalpy of homolysis (kJ/mol)
C-O: [CH2]N + [O]C(=O)OCF | 375.1
C-N: amino radical, [NH2] + [CH2]OC(=O)OCF | 385.1
C-O: NCOC([O])=O + [CH2]F | 395.1
C-O: NCO[C]=O + [O]CF | 402.7
C-H: N[CH]OC(=O)OCF + hydrogen atom, [H] | 407.9
C-H: NCOC(=O)O[CH]F + hydrogen atom, [H] | 427.4
C-O: NC[O] + O=[C]OCF | 429.0
N-H: [NH]COC(=O)OCF + hydrogen atom, [H] | 435.1
C-F: [CH2]OC(=O)OCN + fluorine atom, [F] | 477.5